Molecules in contact (computed, gas phase, best geometry found, against the relaxed molecules far apart, ±0.1 kcal/mol)

pair: interaction energy (kcal/mol); closest contact
C=CCC(=O)S with methanol (CO): -8.0; O···H 1.93 Å
methane (C) with tetrahydrofuran (C1CCOC1): -1.8; H···O 2.52 Å
F[C@@H]1CN1 with fluoromethane (CF): -3.5; H···F 2.37 Å
CC#CP(C)C with dimethyl sulfide (CSC): -4.6; H···H 2.70 Å
methylammonium (C[NH3+]) with dimethyl sulfone (CS(C)(=O)=O): -29.0; H···O 1.91 Å
OC[C@@H](O)C[SiH3] with methane (C): -1.5; H···H 2.40 Å
fluorobenzene (Fc1ccccc1) with neopentane (CC(C)(C)C): -2.8; F···H 2.80 Å
C=CC(C)=O with furan (c1ccoc1): -3.9; H···O 2.74 Å